**Proton affinities (computed, gas phase, 298.15 K, ±2 kJ/mol)**

O=C(O)c1ccncc1CO

ion formed: atom; proton affinity (kJ/mol)
- O=C(O)c1cc[nH+]cc1CO: N; 927.4
- OCc1cnccc1C(O)=[OH+]: O; 853.3

O=C(O)c1ccncc1Cc1ccccc1

- O=C(O)c1cc[nH+]cc1Cc1ccccc1: N; 935.9
- OC(=[OH+])c1ccncc1Cc1ccccc1: O; 839.8

O=C(O)c1ccncc1F

- O=C(O)c1cc[nH+]cc1F: N; 887.8
- OC(=[OH+])c1ccncc1F: O; 800.5
- O=C([OH2+])c1ccncc1F: O; 710.0

O=C(O)c1ccncc1[N+](=O)[O-]

- O=C(O)c1cc[nH+]cc1[N+](=O)[O-]: N; 860.3
- O=[N+]([O-])c1cnccc1C(O)=[OH+]: O; 809.8